# Acidities, computed (isolated molecules, 298.15 K, ±2 kJ/mol)

## NCCC(O)CCN

ion formed: atom; deprotonation enthalpy (kJ/mol)
NCCC([O-])CCN: O; 1550

## CC(=O)Oc1cnc(S(C)(=O)=O)cn1

[CH2-]C(=O)Oc1cnc(S(C)(=O)=O)cn1: C; 1441
[CH2-]S(=O)(=O)c1cnc(OC(C)=O)cn1: C; 1490